Tautomeric equilibria (calculated, isolated molecules, 298.15 K, ±0.3 to 0.7 kcal/mol)

tautomer A                      tautomer B                      ΔH (A to B) (kcal/mol)  ΔG (A to B) (kcal/mol)  B at equilibrium (%)
CC#Cc1ccnc(O)c1                 CC#Cc1cc[nH]c(=O)c1             0.8                     0.7                     24
C#CC(N)C(=O)OCCC                C#CC(=N)C(O)OCCC                17.2                    17.2                    <1
C#CC(N)C(=O)OCCC                C#CC(N)=C(O)OCCC                15.7                    15.6                    <1
CC1CC1C=CS                      CC1CC1CC=S                      1.9                     1.8                     5
COC(=O)CC(N)=O                  COC(=O)CC(=N)O                  12.9                    13.0                    <1
COC(=O)CC(N)=O                  COC(=O)C=C(N)O                  7.2                     8.2                     <1
COC(=O)CC(N)=O                  COC(O)=CC(=N)O                  25.2                    26.2                    <1
COC(=O)CC(N)=O                  COC(O)=CC(N)=O                  10.1                    10.1                    <1
NC(=O)C1CCCC(Cc2ccccc2)C1       N=C(O)C1CCCC(Cc2ccccc2)C1       11.6                    12.2                    <1
NC(=O)C1CCCC(Cc2ccccc2)C1       NC(O)=C1CCCC(Cc2ccccc2)C1       23.9                    24.0                    <1
COC(=O)CC(=O)SCS(C)(=O)=O       COC(O)=CC(=O)SCS(C)(=O)=O       8.2                     9.0                     <1
COC(=O)CC(=O)SCS(C)(=O)=O       COC(=O)C=C(O)SCS(C)(=O)=O       6.7                     7.5                     <1
CC(=O)c1ccncc1S                 CC(O)=C1C=CN=CC1=S              8.9                     9.5                     <1
CC(=O)c1ccncc1S                 C=C(O)c1ccncc1S                 12.4                    12.2                    <1
CC(=O)c1ccncc1S                 CC(=O)C1C=CN=CC1=S              29.5                    28.6                    <1
CC(=O)c1ccncc1S                 C=C(O)C1C=CN=CC1=S              40.3                    40.3                    <1
CC(=O)NC1COC1=O                 CC(O)=NC1COC1=O                 9.4                     10.9                    <1
CC(=O)NC1COC1=O                 CC(=O)NC1=C(O)OC1               27.3                    28.0                    <1
CC(=O)NC1COC1=O                 CC(O)=NC1=C(O)OC1               39.9                    41.0                    <1
CC(=O)NC1COC1=O                 C=C(O)NC1=C(O)OC1               55.0                    56.3                    <1
CCC(C)C(=O)OC                   CCC(C)=C(O)OC                   28.2                    27.2                    <1
COC(=O)COC(=O)c1cccc(C(N)=O)c1  COC(=O)COC(=O)c1cccc(C(=N)O)c1  11.8                    12.1                    <1
COC(=O)COC(=O)c1cccc(C(N)=O)c1  COC(O)=COC(=O)c1cccc(C(=N)O)c1  39.3                    39.5                    <1
COC(=O)COC(=O)c1cccc(C(N)=O)c1  COC(O)=COC(=O)c1cccc(C(N)=O)c1  27.4                    26.9                    <1
NC(=O)CN=CCCl                   NC(O)=CN=CCCl                   14.4                    14.9                    <1
NC(=O)CN=CCCl                   N=C(O)CN=CCCl                   12.4                    12.6                    <1